Geometry, computed (gas phase, Å, at the energy minimum):

27
C10H13NO3
H 2.630 -3.001 1.593
H 2.143 -3.505 -0.780
C -0.163 1.406 -1.070
H 0.209 -2.453 -1.900
H -0.665 2.458 2.591
H -2.116 -1.377 -1.476
C -0.130 -1.082 1.170
H 0.497 3.633 0.180
H 1.085 2.185 1.021
C 1.508 -2.825 -0.230
H -1.991 1.039 -2.088
H -0.776 -0.407 1.719
O -0.704 1.955 0.013
C 1.783 -2.542 1.104
C -0.412 -1.353 -0.169
C -1.110 0.464 -1.788
C 0.418 -2.236 -0.862
H 1.158 -1.454 2.846
N -0.412 3.227 1.989
O -0.470 -0.043 -2.929
H 0.424 0.325 -2.921
C 0.958 -1.671 1.806
O 0.965 1.609 -1.452
H -2.247 -0.259 -0.118
H -1.231 3.788 1.808
C 0.211 2.789 0.801
C -1.561 -0.671 -0.858

Structure: NCOC(=O)[C@@H](O)Cc1ccccc1

15
C4H5ClO5
Cl -1.217 0.941 -3.326
H -2.150 -0.953 -2.307
O -1.073 -0.038 -0.888
H 2.019 1.036 0.471
H 1.641 -0.202 2.567
O 0.962 -0.879 2.720
C -0.036 -0.617 1.878
H -0.572 1.334 1.194
O 1.480 1.178 1.263
C -1.195 -0.452 -2.235
H -0.363 -1.084 -2.518
C 0.222 0.617 0.988
C 0.166 0.220 -0.474
O 1.160 0.160 -1.151
O -1.042 -1.260 1.817

Structure: O=C(O)[C@@H](O)C(=O)OCCl

17
C4H5NO7
H -0.990 2.061 -2.173
O -0.403 2.033 -1.407
C 0.752 -1.983 0.321
C -0.276 1.464 0.894
C -1.125 1.652 -0.357
O 1.842 0.402 0.386
H -1.971 1.032 1.649
H 1.785 -1.945 0.651
H 0.242 -2.879 0.651
H 0.344 2.347 1.044
O 0.011 -0.880 0.711
O -2.310 1.456 -0.357
O 1.399 -3.051 -1.613
O -1.095 1.243 1.996
N 0.816 -2.070 -1.189
C 0.679 0.305 0.639
O 0.300 -1.188 -1.846

Structure: O=C(O)[C@@H](O)C(=O)OC[N+](=O)[O-]

18
C5H5F3O5
C -1.768 -1.270 -1.451
O -0.220 -1.000 1.137
O 0.206 1.196 2.546
F 2.133 1.950 -0.340
O 0.147 0.043 -0.824
F 2.257 2.698 1.673
H -3.112 -2.437 -2.020
H 0.067 -1.040 -2.522
H 0.189 -2.023 -1.046
O -2.148 -2.401 -2.066
C 0.083 -0.023 0.505
H -0.157 2.092 0.739
C 0.441 1.292 1.180
C 1.909 1.648 0.939
O -2.517 -0.479 -0.956
C -0.262 -1.140 -1.493
F 2.712 0.631 1.266
H 0.041 0.263 2.733

Structure: O=C(O)COC(=O)[C@@H](O)C(F)(F)F

16
C4H6O6
O -1.836 -2.085 -0.801
O 2.079 2.822 -0.116
H 2.508 3.177 0.672
H 1.112 0.910 -1.532
C -1.262 -1.630 0.399
C -0.144 -0.698 -0.047
H 0.144 -2.833 0.848
H -1.991 -1.094 1.006
O 0.868 1.766 1.458
H -0.120 2.185 -1.421
O 1.013 -1.023 -0.055
O -0.745 -2.650 1.176
C 1.115 1.987 0.308
C 0.390 1.395 -0.878
H -2.523 -2.714 -0.567
O -0.610 0.486 -0.453

Structure: O=C(O)COC(=O)C(O)O

25
C10H11BrO3
H 2.120 -0.260 -2.291
H -3.941 -0.552 -0.133
C 0.656 1.806 0.729
Br 4.167 1.138 -2.264
C -1.112 -2.409 -0.171
H -0.519 2.683 -0.511
C -0.269 -1.533 0.504
O -0.402 2.682 0.447
O 0.782 1.550 -1.653
C -2.911 -0.830 0.043
H -0.736 -3.365 -0.509
C 1.220 1.275 -0.569
H 1.460 2.352 1.233
H 0.761 -1.811 0.692
H -3.093 -2.737 -0.930
H -0.295 1.132 2.496
C 0.195 0.662 1.643
H -2.437 0.999 1.064
C -0.735 -0.298 0.955
C -2.436 -2.058 -0.406
O 2.269 0.450 -0.360
C 2.857 -0.082 -1.518
C -2.068 0.043 0.719
H 3.393 -0.973 -1.221
H 1.075 0.135 2.010

Structure: O=C(OCBr)[C@@H](O)Cc1ccccc1